Computed conformers (isolated molecules, atoms numbered as in the SMILES, hydrogens last, ±0.004 eV)

CC[C@H]1CCC[C@@H](C2CC2)O1:

conformer: shape | energy above the lowest (eV)
- 1: C1-C2-C3-C4 177°; C6-C7-C8-C9 -156°; C2 on C3 equatorial; C8 on C7 equatorial | 0.000
- 2: C1-C2-C3-C4 177°; C6-C7-C8-C9 85°; C2 on C3 equatorial; C8 on C7 equatorial | 0.004
- 3: C1-C2-C3-C4 64°; C6-C7-C8-C9 -156°; C2 on C3 equatorial; C8 on C7 equatorial | 0.028
- 4: C1-C2-C3-C4 64°; C6-C7-C8-C9 156°; C2 on C3 equatorial; C8 on C7 equatorial | 0.031
- 5: C1-C2-C3-C4 -63°; C6-C7-C8-C9 -155°; C2 on C3 equatorial; C8 on C7 equatorial | 0.041

CC[C@H]1CCC[C@H](C=O)O1:

- 1: C1-C2-C3-C4 176°; C6-C7-C8-O9 26°; C2 on C3 equatorial; C8 on C7 axial | 0.000
- 2: C1-C2-C3-C4 -61°; C6-C7-C8-O9 27°; C2 on C3 equatorial; C8 on C7 axial | 0.039
- 3: C1-C2-C3-C4 177°; C6-C7-C8-O9 -126°; C2 on C3 equatorial; C8 on C7 axial | 0.056
- 4: C1-C2-C3-C4 -177°; C6-C7-C8-O9 49°; C2 on C3 axial; C8 on C7 equatorial | 0.068
- 5: C1-C2-C3-C4 65°; C6-C7-C8-O9 -126°; C2 on C3 equatorial; C8 on C7 axial | 0.079

CC[C@H]1CCC[C@@H](C=O)O1:

- 1: C1-C2-C3-C4 177°; C6-C7-C8-O9 -50°; C2 on C3 equatorial; C8 on C7 equatorial | 0.000
- 2: C1-C2-C3-C4 65°; C6-C7-C8-O9 -51°; C2 on C3 equatorial; C8 on C7 equatorial | 0.022
- 3: C1-C2-C3-C4 -60°; C6-C7-C8-O9 -48°; C2 on C3 equatorial; C8 on C7 equatorial | 0.037